## Conformers of CC#CN1CN[C@@H]2[C@H]1NCC[C@@]2(OC[C@@H](O)OC1CCC1)C(=O)O, calculated (gas phase, atoms numbered as in the SMILES, hydrogens last, ±0.4 kJ/mol)

conformer: shape | relative energy (kJ/mol)
1: C11-C12-O13-C14 52°; C12-O13-C14-C15 153°; O13-C14-C15-O16 174°; C14-C15-O16-H41 66°; C14-C15-O17-C18 155°; N6 on C7 axial; N4 on C8 equatorial; O13 on C12 equatorial; C22 on C12 axial; hydrogen bond O24-H···O13 2.08 Å; hydrogen bond O24-H···O17 1.93 Å | 0.00
2: C11-C12-O13-C14 166°; C12-O13-C14-C15 130°; O13-C14-C15-O16 -64°; C14-C15-O16-H41 36°; C14-C15-O17-C18 -74°; N6 on C7 axial; N4 on C8 equatorial; O13 on C12 equatorial; C22 on C12 axial; hydrogen bond O16-H···N6 1.85 Å | 5.93
3: C11-C12-O13-C14 166°; C12-O13-C14-C15 131°; O13-C14-C15-O16 -71°; C14-C15-O16-H41 46°; C14-C15-O17-C18 70°; N6 on C7 axial; N4 on C8 equatorial; O13 on C12 equatorial; C22 on C12 axial; hydrogen bond O16-H···N6 1.87 Å | 6.59
4: C11-C12-O13-C14 56°; C12-O13-C14-C15 159°; O13-C14-C15-O16 -63°; C14-C15-O16-H41 53°; C14-C15-O17-C18 59°; N6 on C7 axial; N4 on C8 equatorial; O13 on C12 equatorial; C22 on C12 axial | 15.23
5: C11-C12-O13-C14 49°; C12-O13-C14-C15 -167°; O13-C14-C15-O16 54°; C14-C15-O16-H41 -49°; C14-C15-O17-C18 171°; hydrogen bond O16-H···O13 2.17 Å | 16.95